## Conformers, computed (gas phase, atoms numbered as in the SMILES, hydrogens last, ±0.1 kcal/mol)

### OB(O)/C=C/C=C/c1ccc(C(F)(F)F)cc1

conformer,shape,energy above the lowest (kcal/mol)
1,H18-O1-B2-O3 0°; O1-B2-O3-H19 180°; O1-B2-C4-C5 2°; C4-C5-C6-C7 -180°; C6-C7-C8-C9 -4°,0.00
2,H18-O1-B2-O3 180°; O1-B2-O3-H19 0°; O1-B2-C4-C5 -1°; C4-C5-C6-C7 180°; C6-C7-C8-C9 -4°,0.58
3,H18-O1-B2-O3 0°; O1-B2-O3-H19 0°; O1-B2-C4-C5 -1°; C4-C5-C6-C7 179°; C6-C7-C8-C9 -4°,2.38

### OB(O)/C=C\C=C\c1ccc(C(F)(F)F)cc1

conformer,shape,energy above the lowest (kcal/mol)
1,H18-O1-B2-O3 180°; O1-B2-O3-H19 0°; O1-B2-C4-C5 177°; C4-C5-C6-C7 -178°; C6-C7-C8-C9 -173°,0.00
2,H18-O1-B2-O3 1°; O1-B2-O3-H19 -173°; O1-B2-C4-C5 -146°; C4-C5-C6-C7 -174°; C6-C7-C8-C9 -170°,1.67
3,H18-O1-B2-O3 -177°; O1-B2-O3-H19 -174°; O1-B2-C4-C5 -133°; C4-C5-C6-C7 -178°; C6-C7-C8-C9 176°,3.32
4,H18-O1-B2-O3 177°; O1-B2-O3-H19 174°; O1-B2-C4-C5 135°; C4-C5-C6-C7 178°; C6-C7-C8-C9 178°,3.33

### CCC(=O)O/N=C/CCl

conformer,shape,energy above the lowest (kcal/mol)
1,C1-C2-C3-O4 0°; C2-C3-O5-N6 178°; C3-O5-N6-C7 177°; N6-C7-C8-Cl9 -122°,0.00
2,C1-C2-C3-O4 -1°; C2-C3-O5-N6 1°; C3-O5-N6-C7 -178°; N6-C7-C8-Cl9 -119°,0.31
3,C1-C2-C3-O4 99°; C2-C3-O5-N6 175°; C3-O5-N6-C7 177°; N6-C7-C8-Cl9 -121°,0.88
4,C1-C2-C3-O4 -98°; C2-C3-O5-N6 -179°; C3-O5-N6-C7 177°; N6-C7-C8-Cl9 -121°,0.94
5,C1-C2-C3-O4 -97°; C2-C3-O5-N6 2°; C3-O5-N6-C7 177°; N6-C7-C8-Cl9 118°,1.44

17
CCC(=O)O/N=C/CCl conformer 1, 0.00 kcal/mol
C 1.0686 2.8804 1.5325
C 0.1458 1.6858 1.3778
C 0.5502 0.8060 0.2256
O 1.4701 0.9722 -0.5138
O -0.3279 -0.2530 0.1566
N -0.0526 -1.1113 -0.9253
C -0.8650 -2.0902 -0.8958
C -0.7364 -3.1186 -1.9607
Cl -2.2752 -3.2436 -2.8606
H 1.0672 3.4893 0.6317
H 0.7477 3.4969 2.3694
H 2.0920 2.5586 1.7104
H 0.1332 1.0678 2.2767
H -0.8870 1.9938 1.2096
H -1.6343 -2.1877 -0.1355
H -0.5432 -4.1010 -1.5396
H 0.0467 -2.8454 -2.6593

17
CCC(=O)O/N=C/CCl conformer 2, 0.31 kcal/mol
C 0.5227 1.7209 -2.5503
C 0.2722 0.9842 -1.2469
C -0.2551 -0.4007 -1.5017
O -0.4684 -0.8771 -2.5767
O -0.5183 -1.2041 -0.4122
N -0.2612 -0.5899 0.8250
C -0.4899 -1.4186 1.7636
C -0.2905 -0.9557 3.1607
Cl 0.9678 -1.9510 3.9464
H 1.2492 1.1915 -3.1620
H 0.9018 2.7201 -2.3467
H -0.3929 1.8074 -3.1303
H -0.4432 1.5092 -0.6143
H 1.1783 0.8992 -0.6474
H -0.8118 -2.4361 1.5648
H 0.0344 0.0785 3.1788
H -1.1950 -1.0778 3.7492

17
CCC(=O)O/N=C/CCl conformer 3, 0.88 kcal/mol
C 0.6427 -1.7934 -2.2011
C -0.2988 -2.1418 -1.0486
C -0.9566 -0.9034 -0.5082
O -2.0529 -0.5085 -0.7609
O -0.0654 -0.2554 0.3200
N -0.5657 0.9741 0.7906
C 0.2819 1.4911 1.5866
C -0.0686 2.7966 2.2035
Cl 1.1668 4.0149 1.7776
H 1.0883 -2.6982 -2.6084
H 1.4435 -1.1397 -1.8619
H 0.1024 -1.2897 -3.0003
H 0.2525 -2.6332 -0.2487
H -1.0946 -2.8006 -1.3858
H 1.2300 1.0156 1.8192
H -1.0293 3.1421 1.8387
H -0.0762 2.7296 3.2876

17
CCC(=O)O/N=C/CCl conformer 4, 0.94 kcal/mol
C 2.7697 0.3893 0.9135
C 1.6245 -0.1851 1.7471
C 0.3061 0.3827 1.3004
O -0.2855 1.2897 1.7996
O -0.1062 -0.2918 0.1716
N -1.3279 0.1966 -0.3309
C -1.6142 -0.4252 -1.4035
C -2.8774 -0.0548 -2.0931
Cl -3.9272 -1.4941 -2.2291
H 2.6520 0.1329 -0.1375
H 3.7213 -0.0096 1.2580
H 2.8020 1.4737 1.0022
H 1.5981 -1.2696 1.6550
H 1.7423 0.0785 2.7948
H -0.9798 -1.2055 -1.8131
H -2.6890 0.2889 -3.1062
H -3.4085 0.7034 -1.5287

### Nc1ccc([C@H]2COC(=O)C2)cc1

conformer,shape,energy above the lowest (kcal/mol)
1,H14-N1-C2-C3 -26°; C4-C5-C6-C7 -38°,0.00
2,H14-N1-C2-C3 -157°; C4-C5-C6-C7 -144°,0.50

### CC(=O)[C@]1(S(N)(=O)=O)[C@H](CN)CCCO[C@H]1NN

conformer,shape,energy above the lowest (kcal/mol)
1,C1-C2-C4-S5 59°; C2-C4-S5-N6 39°; C4-S5-N6-H22 -162°; C4-C9-C10-N11 69°; C9-C10-N11-H27 -162°; hydrogen bond N17-H···O8 2.19 Å,0.00
2,C1-C2-C4-S5 -99°; C2-C4-S5-N6 -80°; C4-S5-N6-H22 -130°; C4-C9-C10-N11 162°; C9-C10-N11-H27 -70°; hydrogen bond N17-H···O7 2.28 Å,4.21
3,C1-C2-C4-S5 -114°; C2-C4-S5-N6 -74°; C4-S5-N6-H22 74°; C4-C9-C10-N11 51°; C9-C10-N11-H27 -178°; hydrogen bond N6-H···O3 2.22 Å; hydrogen bond N17-H···O7 2.29 Å,4.74
4,C1-C2-C4-S5 -49°; C2-C4-S5-N6 -172°; C4-S5-N6-H22 -51°; C4-C9-C10-N11 -106°; C9-C10-N11-H27 -162°; hydrogen bond N11-H···O3 2.10 Å,4.74
5,C1-C2-C4-S5 -135°; C2-C4-S5-N6 30°; C4-S5-N6-H22 -90°; C4-C9-C10-N11 170°; C9-C10-N11-H27 -60°; hydrogen bond N17-H···O7 2.20 Å,5.07

### CC(=O)[C@]1(S(N)(=O)=O)[C@H](CN)CCCO[C@@H]1NN

conformer,shape,energy above the lowest (kcal/mol)
1,C1-C2-C4-S5 166°; C2-C4-S5-N6 50°; C4-S5-N6-H22 -64°; C4-C9-C10-N11 129°; C9-C10-N11-H27 54°; hydrogen bond N6-H···O3 2.17 Å,0.00
2,C1-C2-C4-S5 -170°; C2-C4-S5-N6 -61°; C4-S5-N6-H22 -150°; C4-C9-C10-N11 154°; C9-C10-N11-H27 -74°; hydrogen bond N17-H···O8 1.98 Å,2.98
3,C1-C2-C4-S5 178°; C2-C4-S5-N6 50°; C4-S5-N6-H22 -114°; C4-C9-C10-N11 141°; C9-C10-N11-H27 52°,4.52
4,C1-C2-C4-S5 -48°; C2-C4-S5-N6 -161°; C4-S5-N6-H22 65°; C4-C9-C10-N11 84°; C9-C10-N11-H27 139°; hydrogen bond N6-H···N11 2.05 Å; hydrogen bond N11-H···O7 2.18 Å,5.57
5,C1-C2-C4-S5 -35°; C2-C4-S5-N6 167°; C4-S5-N6-H22 142°; C4-C9-C10-N11 142°; C9-C10-N11-H27 167°,6.13